Calculated conformers (gas phase, atoms numbered as in the SMILES, hydrogens last, from a machine-learned potential, ±0.4 kJ/mol):

C=C/C=C(\CCl)C(=O)CC#N

conformer	shape	ΔE (kJ/mol)
1	C1-C2-C3-C4 -178°; C3-C4-C5-Cl6 -83°; C3-C4-C7-O8 178°; C4-C7-C9-C10 -64°	0.0
2	C1-C2-C3-C4 180°; C3-C4-C5-Cl6 -85°; C3-C4-C7-O8 -176°; C4-C7-C9-C10 61°	1.8
3	C1-C2-C3-C4 179°; C3-C4-C5-Cl6 105°; C3-C4-C7-O8 -8°; C4-C7-C9-C10 -66°	3.4
4	C1-C2-C3-C4 -179°; C3-C4-C5-Cl6 -82°; C3-C4-C7-O8 -179°; C4-C7-C9-C10 -179°	4.8
5	C1-C2-C3-C4 -179°; C3-C4-C5-Cl6 -100°; C3-C4-C7-O8 1°; C4-C7-C9-C10 -177°	9.0

C=C/C=C(/CCl)C(=O)CF

conformer	shape	ΔE (kJ/mol)
1	C1-C2-C3-C4 179°; C3-C4-C5-Cl6 -120°; C3-C4-C7-O8 33°; C4-C7-C9-F10 35°	0.0
2	C1-C2-C3-C4 180°; C3-C4-C5-Cl6 111°; C3-C4-C7-O8 -21°; C4-C7-C9-F10 -178°	5.9
3	C1-C2-C3-C4 178°; C3-C4-C5-Cl6 -113°; C3-C4-C7-O8 -135°; C4-C7-C9-F10 14°	5.9
4	C1-C2-C3-C4 -179°; C3-C4-C5-Cl6 -10°; C3-C4-C7-O8 35°; C4-C7-C9-F10 37°	10.9
5	C1-C2-C3-C4 179°; C3-C4-C5-Cl6 0°; C3-C4-C7-O8 -180°; C4-C7-C9-F10 180°	11.4

C=C/C=C(\CCl)C(=O)CF

conformer	shape	ΔE (kJ/mol)
1	C1-C2-C3-C4 -178°; C3-C4-C5-Cl6 -81°; C3-C4-C7-O8 171°; C4-C7-C9-F10 -48°	0.0
2	C1-C2-C3-C4 -179°; C3-C4-C5-Cl6 -84°; C3-C4-C7-O8 -166°; C4-C7-C9-F10 42°	0.7
3	C1-C2-C3-C4 179°; C3-C4-C5-Cl6 109°; C3-C4-C7-O8 -18°; C4-C7-C9-F10 -47°	4.1
4	C1-C2-C3-C4 -179°; C3-C4-C5-Cl6 -97°; C3-C4-C7-O8 3°; C4-C7-C9-F10 -177°	8.1
5	C1-C2-C3-C4 -39°; C3-C4-C5-Cl6 99°; C3-C4-C7-O8 163°; C4-C7-C9-F10 -39°	10.8

C=C/C=C(/CCl)C(=O)Cl

conformer	shape	ΔE (kJ/mol)
1	C1-C2-C3-C4 -180°; C3-C4-C5-Cl6 114°; C3-C4-C7-O8 -28°	0.0
2	C1-C2-C3-C4 179°; C3-C4-C5-Cl6 -9°; C3-C4-C7-O8 18°	3.0
3	C1-C2-C3-C4 -180°; C3-C4-C5-Cl6 -113°; C3-C4-C7-O8 -139°	7.7
4	C1-C2-C3-C4 44°; C3-C4-C5-Cl6 -120°; C3-C4-C7-O8 54°	20.6

C=C/C=C(\CCl)C(=O)S

conformer	shape	ΔE (kJ/mol)
1	C1-C2-C3-C4 -178°; C3-C4-C5-Cl6 -87°; C3-C4-C7-O8 -174°; C4-C7-S9-H16 -178°	0.0
2	C1-C2-C3-C4 -180°; C3-C4-C5-Cl6 -90°; C3-C4-C7-O8 -3°; C4-C7-S9-H16 179°	4.7
3	C1-C2-C3-C4 -180°; C3-C4-C5-Cl6 -87°; C3-C4-C7-O8 -26°; C4-C7-S9-H16 -12°	9.1
4	C1-C2-C3-C4 -39°; C3-C4-C5-Cl6 99°; C3-C4-C7-O8 163°; C4-C7-S9-H16 176°	9.7

C=C/C=C(/CF)C(=O)C(N)=O

conformer	shape	ΔE (kJ/mol)
1	C1-C2-C3-C4 180°; C3-C4-C5-F6 -20°; C3-C4-C7-O8 22°; C4-C7-C9-N10 -174°; C7-C9-N10-H18 -4°	0.0
2	C1-C2-C3-C4 178°; C3-C4-C5-F6 -6°; C3-C4-C7-O8 -149°; C4-C7-C9-N10 -161°; C7-C9-N10-H18 -12°	7.2
3	C1-C2-C3-C4 -177°; C3-C4-C5-F6 120°; C3-C4-C7-O8 137°; C4-C7-C9-N10 171°; C7-C9-N10-H18 171°	7.2
4	C1-C2-C3-C4 -46°; C3-C4-C5-F6 -1°; C3-C4-C7-O8 140°; C4-C7-C9-N10 162°; C7-C9-N10-H18 169°	14.9
5	C1-C2-C3-C4 -46°; C3-C4-C5-F6 130°; C3-C4-C7-O8 -55°; C4-C7-C9-N10 171°; C7-C9-N10-H18 178°	19.3